Bond dissociation enthalpies of O=C(CCCO)SCc1ccco1, computed (gas phase, 298.15 K, from a machine-learned potential, ±0.02 eV)

bond  radicals formed                bond dissociation enthalpy (eV)
C-C   O=[C]SCc1ccco1 + [CH2]CCO      3.718
C-C   [CH2]C(=O)SCc1ccco1 + [CH2]CO  3.769
C-C   [CH2]CC(=O)SCc1ccco1 + [CH2]O  3.862
C-O   [CH2]CCC(=O)SCc1ccco1 + [OH]   4.180
C-S   O=[C]CCCO + [S]Cc1ccco1        3.395
C-S   O=C([S])CCCO + [CH2]c1ccco1    2.740
C-C   [CH2]SC(=O)CCCO + [c]1ccco1    4.628
C-H   O=C([CH]CCO)SCc1ccco1 + [H]    4.097
C-H   O=C(C[CH]CO)SCc1ccco1 + [H]    4.298
C-H   O=C(CC[CH]O)SCc1ccco1 + [H]    4.095
O-H   [O]CCCC(=O)SCc1ccco1 + [H]     4.604
C-H   O=C(CCCO)S[CH]c1ccco1 + [H]    3.721
C-H   O=C(CCCO)SCc1[c]cco1 + [H]     5.240
C-H   O=C(CCCO)SCc1c[c]co1 + [H]     5.204
C-H   O=C(CCCO)SCc1cc[c]o1 + [H]     5.202